# Tautomers, calculated (gas phase, 298.15 K, ±0.5 kcal/mol)

| tautomer A | tautomer B | ΔH (A to B) (kcal/mol) | ΔG (A to B) (kcal/mol) | B at equilibrium (%) |
| --- | --- | --- | --- | --- |
| CC(=O)NC1CCN(N)CC1 | CC(O)=NC1CCN(N)CC1 | 14.9 | 15.9 | <1 |
| CC(=O)NC1CCN(N)CC1 | C=C(O)NC1CCN(N)CC1 | 27.6 | 29.0 | <1 |
| CC(=O)CC=NCC(C)=O | CC(=O)C=CNCC(C)=O | -6.7 | -6.4 | >99 |
| CC(=O)CC=NCC(C)=O | C=C(O)CC=NCC(C)=O | 9.8 | 10.8 | <1 |
| CC(=O)CC=NCC(C)=O | C=C(O)CC=NCC(=C)O | 20.8 | 22.4 | <1 |
| CC(=O)CC=NCC(C)=O | C=C(O)CN=CC=C(C)O | 8.2 | 9.9 | <1 |
| CN1CCC([N+](=O)[O-])CC1 | CN1CCC(=[N+]([O-])O)CC1 | 11.8 | 11.7 | <1 |
| CC(C)C1CC(=O)N(O)C1 | CC(C)C1C=C(O)N(O)C1 | 22.2 | 22.3 | <1 |
| NC(=O)CCC(=O)O | NC(O)=CC=C(O)O | 43.4 | 43.2 | <1 |
| NC(=O)CCC(=O)O | NC(O)=CCC(=O)O | 21.4 | 21.7 | <1 |
| NC(=O)CCC(=O)O | NC(=O)CC=C(O)O | 20.5 | 20.8 | <1 |
| NC(=O)CCC(=O)O | N=C(O)CC=C(O)O | 36.0 | 36.4 | <1 |
| CC(=O)CC(S)C(=O)NCCc1ccccc1 | CC(=O)C=C(S)C(O)NCCc1ccccc1 | 27.9 | 27.5 | <1 |
| CC(=O)CC(S)C(=O)NCCc1ccccc1 | CC(=O)CC(=S)C(O)NCCc1ccccc1 | 28.5 | 27.8 | <1 |
| CC(=O)CC(S)C(=O)NCCc1ccccc1 | CC(O)=CC(S)=C(O)NCCc1ccccc1 | 30.0 | 29.9 | <1 |
| CC(=O)CC(S)C(=O)NCCc1ccccc1 | C=C(O)CC(=S)C(O)NCCc1ccccc1 | 43.5 | 43.7 | <1 |